Reaction enthalpies from bond strengths, computed (isolated molecules, 298.15 K, bond dissociation enthalpies in kcal/mol, ±0.5 kcal/mol)

O=CCCCC1CC1 + hydrogen bromide, Br → O=CCBr + ethylcyclopropane, CCC1CC1: ΔH 7.4 kcal/mol
  broken: C-C in O=CCCCC1CC1 82.9, Br-H in hydrogen bromide, Br 87.2
  formed: C-Br in O=CCBr 61.3, C-H in ethylcyclopropane, CCC1CC1 101.4

Nc1c[nH]c2cc(Br)ccc12 + hydrogen chloride, Cl → Clc1c[nH]c2cc(Br)ccc12 + ammonia, N: ΔH 0.7 kcal/mol
  broken: C-N in Nc1c[nH]c2cc(Br)ccc12 106.8, Cl-H in hydrogen chloride, Cl 103.0
  formed: C-Cl in Clc1c[nH]c2cc(Br)ccc12 101.9, N-H in ammonia, N 107.2